Bond dissociation enthalpy by substituent, calculated (isolated molecules, 298.15 K, from a machine-learned potential, ±1.8 kJ/mol)

substituent	molecule	product	bond dissociation enthalpy (kJ/mol)
4-nitrophenyl	N#CCC(=O)C(O)c1ccc([N+](=O)[O-])cc1	N#CCC(=O)[CH]c1ccc([N+](=O)[O-])cc1 + [OH]	332.6
isopropyl	CC(C)C(O)C(=O)CC#N	CC(C)[CH]C(=O)CC#N + [OH]	361.4
H	N#CCC(=O)CO	[CH2]C(=O)CC#N + [OH]	369.2
carboxy	N#CCC(=O)C(O)C(=O)O	N#CCC(=O)[CH]C(=O)O + [OH]	370.8
methoxymethyl	COCC(O)C(=O)CC#N	COC[CH]C(=O)CC#N + [OH]	370.8
nitro	N#CCC(=O)C(O)[N+](=O)[O-]	N#CCC(=O)[CH][N+](=O)[O-] + [OH]	394.2